Conformers (calculated, isolated molecules, atoms numbered as in the SMILES, hydrogens last, ±0.4 kJ/mol):

C#C[C@@H]1OC[C@@H]2[C@H](Cc3conc3N2CO)[C@@H]1NC:

conformer  shape                                                                                                                                              relative energy (kJ/mol)
1          C13-N14-C15-O16 68°; N14-C15-O16-H31 -73°; C7-C17-N18-C19 134°; C2 on C3 equatorial; N14 on C6 equatorial; C8 on C7 equatorial; N18 on C17 axial   0.0
2          C13-N14-C15-O16 -118°; N14-C15-O16-H31 68°; C7-C17-N18-C19 132°; C2 on C3 equatorial; N14 on C6 equatorial; C8 on C7 equatorial; N18 on C17 axial  7.5
3          C13-N14-C15-O16 68°; N14-C15-O16-H31 -74°; C7-C17-N18-C19 -72°; C2 on C3 equatorial; N14 on C6 equatorial; C8 on C7 equatorial; N18 on C17 axial   10.1

C=C(C)c1nccc(-c2ccc(C)cc2)n1:

conformer  shape                                relative energy (kJ/mol)
1          C1-C2-C4-N5 0°; C7-C8-C9-C10 179°    0.0
2          C1-C2-C4-N5 177°; C7-C8-C9-C10 -24°  0.1
3          C1-C2-C4-N5 -180°; C7-C8-C9-C10 16°  0.3

O/N=C(/C[C@@H]1CO1)c1ccc(F)cc1:

conformer  shape                                                                     relative energy (kJ/mol)
1          H15-O1-N2-C3 176°; N2-C3-C4-C5 80°; C3-C4-C5-C6 154°; N2-C3-C8-C9 39°     0.0
2          H15-O1-N2-C3 176°; N2-C3-C4-C5 -108°; C3-C4-C5-C6 -91°; N2-C3-C8-C9 52°   0.3
3          H15-O1-N2-C3 -176°; N2-C3-C4-C5 116°; C3-C4-C5-C6 -94°; N2-C3-C8-C9 135°  1.7
4          H15-O1-N2-C3 178°; N2-C3-C4-C5 -120°; C3-C4-C5-C6 143°; N2-C3-C8-C9 52°   2.9

O/N=C(\C[C@@H]1CO1)c1ccc(F)cc1:

conformer  shape                                                                    relative energy (kJ/mol)
1          H15-O1-N2-C3 179°; N2-C3-C4-C5 80°; C3-C4-C5-C6 152°; N2-C3-C8-C9 -151°  0.0
2          H15-O1-N2-C3 -178°; N2-C3-C4-C5 -82°; C3-C4-C5-C6 17°; N2-C3-C8-C9 -28°  1.2
3          H15-O1-N2-C3 177°; N2-C3-C4-C5 87°; C3-C4-C5-C6 -98°; N2-C3-C8-C9 17°    5.2

ClCc1cccc(/C=C/C2CCC2)c1:

conformer  shape                                                     relative energy (kJ/mol)
1          Cl1-C2-C3-C4 84°; C6-C7-C8-C9 180°; C8-C9-C10-C11 129°    0.0
2          Cl1-C2-C3-C4 96°; C6-C7-C8-C9 -162°; C8-C9-C10-C11 -128°  0.0
3          Cl1-C2-C3-C4 93°; C6-C7-C8-C9 -12°; C8-C9-C10-C11 128°    0.2
4          Cl1-C2-C3-C4 91°; C6-C7-C8-C9 -18°; C8-C9-C10-C11 9°      2.1

C=CC(=O)OCN:

conformer  shape                                                                      relative energy (kJ/mol)
1          C1-C2-C3-O4 -180°; C2-C3-O5-C6 180°; C3-O5-C6-N7 73°; O5-C6-N7-H13 58°     0.0
2          C1-C2-C3-O4 0°; C2-C3-O5-C6 179°; C3-O5-C6-N7 -179°; O5-C6-N7-H13 -61°     4.8
3          C1-C2-C3-O4 -179°; C2-C3-O5-C6 -180°; C3-O5-C6-N7 179°; O5-C6-N7-H13 -61°  6.8
4          C1-C2-C3-O4 0°; C2-C3-O5-C6 180°; C3-O5-C6-N7 179°; O5-C6-N7-H13 115°      19.0
5          C1-C2-C3-O4 -180°; C2-C3-O5-C6 180°; C3-O5-C6-N7 -178°; O5-C6-N7-H13 116°  20.4

14
C=CC(=O)OCN conformer 1, 0.0 kJ/mol
C -2.346 0.407 0.994
C -1.828 -0.597 0.288
C -0.392 -0.708 -0.052
O 0.061 -1.628 -0.696
O 0.348 0.304 0.418
C 1.771 0.210 0.101
N 2.104 0.462 -1.252
H -3.403 0.440 1.214
H -1.722 1.208 1.361
H -2.434 -1.408 -0.089
H 2.214 0.959 0.748
H 2.102 -0.785 0.380
H 1.809 1.378 -1.554
H 1.716 -0.242 -1.861

14
C=CC(=O)OCN conformer 2, 4.8 kJ/mol
C 2.048 -1.213 -1.832
C 1.558 -0.741 -0.687
C 0.167 -0.234 -0.623
O -0.607 -0.203 -1.550
O -0.135 0.194 0.612
C -1.488 0.723 0.758
N -1.705 1.179 2.080
H 1.430 -1.230 -2.718
H 3.059 -1.585 -1.898
H 2.138 -0.706 0.223
H -2.182 -0.073 0.506
H -1.602 1.535 0.047
H -1.612 0.434 2.754
H -1.068 1.921 2.329

14
C=CC(=O)OCN conformer 3, 6.8 kJ/mol
C 0.639 2.204 -1.008
C 0.396 2.003 0.286
C 0.017 0.693 0.861
O -0.213 0.532 2.037
O -0.047 -0.291 -0.047
C -0.423 -1.593 0.494
N -0.479 -2.562 -0.535
H 0.571 1.394 -1.719
H 0.910 3.183 -1.375
H 0.457 2.799 1.013
H -1.392 -1.484 0.973
H 0.317 -1.867 1.240
H -1.168 -2.329 -1.234
H 0.415 -2.682 -0.987

14
C=CC(=O)OCN conformer 4, 19.0 kJ/mol
C 2.236 -1.806 -1.067
C 1.466 -1.263 -0.125
C 0.414 -0.286 -0.493
O 0.176 0.089 -1.618
O -0.249 0.136 0.590
C -1.297 1.101 0.312
N -1.921 1.435 1.543
H 2.094 -1.534 -2.103
H 3.007 -2.520 -0.819
H 1.570 -1.503 0.923
H -0.827 1.956 -0.167
H -1.982 0.639 -0.394
H -1.802 2.393 1.818
H -2.885 1.162 1.600